**Enthalpies of homolysis, calculated (gas phase, 298.15 K, machine-learned potential, ±1.8 kJ/mol)**

**COC(=O)CSCS**

bond	radicals formed	enthalpy of homolysis (kJ/mol)
C-S	[CH2]SCC(=O)OC + sulfanyl radical, [SH]	287
C-S	COC(=O)C[S] + [CH2]S	291
C-S	[CH2]C(=O)OC + [S]CS	293
C-O	methyl radical, [CH3] + [O]C(=O)CSCS	362
C-C	CO[C]=O + [CH2]SCS	362
C-H	COC(=O)[CH]SCS + hydrogen atom, [H]	363
S-H	COC(=O)CSC[S] + hydrogen atom, [H]	366
C-H	COC(=O)CS[CH]S + hydrogen atom, [H]	379
C-H	[CH2]OC(=O)CSCS + hydrogen atom, [H]	417
C-O	methoxy radical, C[O] + O=[C]CSCS	420

**O=NCCCCl**

bond	radicals formed	enthalpy of homolysis (kJ/mol)
C-N	[N]=O + [CH2]CCCl	167
C-C	[CH2]N=O + [CH2]CCl	249
C-H	O=N[CH]CCCl + hydrogen atom, [H]	291
C-Cl	[CH2]CCN=O + chlorine atom, [Cl]	354
C-C	[CH2]CN=O + [CH2]Cl	364
C-H	O=NCC[CH]Cl + hydrogen atom, [H]	408
C-H	O=NC[CH]CCl + hydrogen atom, [H]	410

**O=C(Cl)C1CC1**

bond	radicals formed	enthalpy of homolysis (kJ/mol)
C-Cl	O=[C]C1CC1 + chlorine atom, [Cl]	353
C-C	O=[C]Cl + [CH]1CC1	411
C-H	O=C(Cl)[C]1CC1 + hydrogen atom, [H]	448
C-H	O=C(Cl)C1[CH]C1 + hydrogen atom, [H]	459

**CN=C(C)C#N**

bond	radicals formed	enthalpy of homolysis (kJ/mol)
C-N	methyl radical, [CH3] + CC(=[N])C#N	331
C-H	[CH2]N=C(C)C#N + hydrogen atom, [H]	366
C-C	CN=[C]C#N + methyl radical, [CH3]	379
C-H	[CH2]C(C#N)=NC + hydrogen atom, [H]	385
C-C	C[C]=NC + [C]#N	485

**[N-]=[N+]=CCCBr**

bond	radicals formed	enthalpy of homolysis (kJ/mol)
C-C	[CH2]C=[N+]=[N-] + [CH2]Br	299
C-Br	[CH2]CC=[N+]=[N-] + bromine atom, [Br]	299
C-H	[N-]=[N+]=C[CH]CBr + hydrogen atom, [H]	336
C-C	[CH]=[N+]=[N-] + [CH2]CBr	350
C-H	[N-]=[N+]=[C]CCBr + hydrogen atom, [H]	404
C-H	[N-]=[N+]=CC[CH]Br + hydrogen atom, [H]	415

**CN(C=C[SiH3])CN**

bond	radicals formed	enthalpy of homolysis (kJ/mol)
C-N	C[N]C=C[SiH3] + [CH2]N	283
C-N	methyl radical, [CH3] + NC[N]C=C[SiH3]	299
C-N	[CH2]N(C)C=C[SiH3] + amino radical, [NH2]	334
Si-H	CN(C=C[SiH2])CN + hydrogen atom, [H]	375
C-H	[CH2]N(C=C[SiH3])CN + hydrogen atom, [H]	383
C-H	CN([CH]N)C=C[SiH3] + hydrogen atom, [H]	385
C-N	C[N]CN + [CH]=C[SiH3]	404
C-Si	[CH]=CN(C)CN + [SiH3]	424
N-H	CN(C=C[SiH3])C[NH] + hydrogen atom, [H]	426
C-H	CN(C=[C][SiH3])CN + hydrogen atom, [H]	442
C-H	CN([C]=C[SiH3])CN + hydrogen atom, [H]	448

**C=CC1NCCO1**

bond	radicals formed	enthalpy of homolysis (kJ/mol)
C-H	C=C[C]1NCCO1 + hydrogen atom, [H]	328
N-H	C=CC1[N]CCO1 + hydrogen atom, [H]	392
C-H	C=CC1NC[CH]O1 + hydrogen atom, [H]	395
C-H	C=CC1N[CH]CO1 + hydrogen atom, [H]	395
C-C	vinyl radical, [CH]=C + [CH]1NCCO1	402
C-H	C=[C]C1NCCO1 + hydrogen atom, [H]	460
C-H	[CH]=CC1NCCO1 + hydrogen atom, [H]	468

**FCN=CCC1CC1**

bond	radicals formed	enthalpy of homolysis (kJ/mol)
C-N	[CH2]F + [N]=CCC1CC1	338
C-H	FCN=C[CH]C1CC1 + hydrogen atom, [H]	355
C-H	F[CH]N=CCC1CC1 + hydrogen atom, [H]	359
C-C	[CH2]C=NCF + [CH]1CC1	366
C-C	[CH]=NCF + [CH2]C1CC1	377
C-H	FCN=[C]CC1CC1 + hydrogen atom, [H]	417
C-F	fluorine atom, [F] + [CH2]N=CCC1CC1	439
C-H	FCN=CC[C]1CC1 + hydrogen atom, [H]	446
C-H	FCN=CCC1[CH]C1 + hydrogen atom, [H]	456